Conformers (computed, isolated molecules, atoms numbered as in the SMILES, hydrogens last, machine-learned potential, ±0.1 kcal/mol):

**O=C(C[C@@H]1CO1)[C@@H](O)c1ccc([N+](=O)[O-])cc1**

conformer: shape, energy above the lowest (kcal/mol)
1: O1-C2-C3-C4 103°; C2-C3-C4-C5 145°; O1-C2-C7-O8 -1°; C2-C7-O8-H24 -3°; C2-C7-C9-C10 96°; hydrogen bond O8-H···O1 1.96 Å, 0.00
2: O1-C2-C3-C4 -85°; C2-C3-C4-C5 34°; O1-C2-C7-O8 149°; C2-C7-O8-H24 -49°; C2-C7-C9-C10 66°; hydrogen bond O8-H···O6 1.94 Å, 0.28
3: O1-C2-C3-C4 38°; C2-C3-C4-C5 150°; O1-C2-C7-O8 2°; C2-C7-O8-H24 -7°; C2-C7-C9-C10 100°; hydrogen bond O8-H···O1 1.98 Å, 1.35
4: O1-C2-C3-C4 4°; C2-C3-C4-C5 -93°; O1-C2-C7-O8 1°; C2-C7-O8-H24 -5°; C2-C7-C9-C10 95°; hydrogen bond O8-H···O1 1.96 Å, 1.57

**CC(=O)c1cccc(C(=O)CN)c1**

1: C1-C2-C4-C5 180°; C7-C8-C9-O10 -180°; C8-C9-C11-N12 -180°; C9-C11-N12-H22 58°, 0.00
2: C1-C2-C4-C5 0°; C7-C8-C9-O10 0°; C8-C9-C11-N12 180°; C9-C11-N12-H22 58°, 0.09
3: C1-C2-C4-C5 -178°; C7-C8-C9-O10 0°; C8-C9-C11-N12 179°; C9-C11-N12-H22 56°, 0.42
4: C1-C2-C4-C5 -180°; C7-C8-C9-O10 174°; C8-C9-C11-N12 -170°; C9-C11-N12-H22 -26°, 0.77

**CC(=O)NCNCC1CC1**

1: C1-C2-N4-C5 -179°; C2-N4-C5-N6 -68°; N4-C5-N6-C7 -60°; C5-N6-C7-C8 177°; N6-C7-C8-C9 78°, 0.00
2: C1-C2-N4-C5 175°; C2-N4-C5-N6 -75°; N4-C5-N6-C7 -179°; C5-N6-C7-C8 -173°; N6-C7-C8-C9 84°, 0.32
3: C1-C2-N4-C5 176°; C2-N4-C5-N6 -113°; N4-C5-N6-C7 80°; C5-N6-C7-C8 70°; N6-C7-C8-C9 -161°, 0.41
4: C1-C2-N4-C5 -174°; C2-N4-C5-N6 79°; N4-C5-N6-C7 172°; C5-N6-C7-C8 64°; N6-C7-C8-C9 80°, 1.08
5: C1-C2-N4-C5 176°; C2-N4-C5-N6 -107°; N4-C5-N6-C7 78°; C5-N6-C7-C8 179°; N6-C7-C8-C9 80°, 1.43

**CO/C(Cc1ccco1)=N/Cc1ccc(F)cc1**

1: C1-O2-C3-C4 -180°; O2-C3-C4-C5 118°; C3-C4-C5-C6 128°; C3-N10-C11-C12 100°; N10-C11-C12-C13 10°, 0.00
2: C1-O2-C3-C4 176°; O2-C3-C4-C5 -97°; C3-C4-C5-C6 96°; C3-N10-C11-C12 -111°; N10-C11-C12-C13 -15°, 0.54
3: C1-O2-C3-C4 178°; O2-C3-C4-C5 -97°; C3-C4-C5-C6 0°; C3-N10-C11-C12 86°; N10-C11-C12-C13 40°, 0.55
4: C1-O2-C3-C4 180°; O2-C3-C4-C5 -106°; C3-C4-C5-C6 28°; C3-N10-C11-C12 82°; N10-C11-C12-C13 -133°, 0.81
5: C1-O2-C3-C4 -178°; O2-C3-C4-C5 106°; C3-C4-C5-C6 130°; C3-N10-C11-C12 -78°; N10-C11-C12-C13 148°, 1.02

**C[C@@H](OC(F)(F)c1cncnn1)c1ncc2ccc(F)cc2n1**

1: C1-C2-O3-C4 -151°; C2-O3-C4-F5 178°; O3-C4-C7-C8 -92°; C1-C2-C13-N14 72°, 0.00
2: C1-C2-O3-C4 -151°; C2-O3-C4-F5 -43°; O3-C4-C7-C8 41°; C1-C2-C13-N14 79°, 0.31
3: C1-C2-O3-C4 -151°; C2-O3-C4-F5 77°; O3-C4-C7-C8 41°; C1-C2-C13-N14 79°, 0.31

**C[C@@H](CO)CC#N**

1: C1-C2-C3-O4 -178°; C2-C3-O4-H14 -173°; C1-C2-C5-C6 -61°, 0.00
2: C1-C2-C3-O4 61°; C2-C3-O4-H14 172°; C1-C2-C5-C6 176°, 0.47
3: C1-C2-C3-O4 -178°; C2-C3-O4-H14 178°; C1-C2-C5-C6 62°, 0.56
4: C1-C2-C3-O4 -178°; C2-C3-O4-H14 75°; C1-C2-C5-C6 -58°, 0.93
5: C1-C2-C3-O4 62°; C2-C3-O4-H14 -79°; C1-C2-C5-C6 172°, 1.34